**Geometry (computed, isolated molecules, Å, at the energy minimum)**

23
C7H13N3
N 2.054 0.703 0.074
H 1.666 2.695 0.556
N -0.133 -1.010 1.144
H -1.238 0.199 -2.397
C 0.541 -0.726 -1.585
H -1.591 -2.355 0.274
H -2.387 0.445 -0.297
H 2.097 1.694 1.952
H -2.257 -1.253 1.502
C -0.212 0.302 0.434
H -0.036 -0.907 2.145
C -1.510 -1.360 0.714
H -0.150 1.339 2.198
N 0.072 1.468 1.221
H 0.579 1.359 -1.203
H 1.023 -0.649 -2.557
H 0.824 -1.668 -1.117
H 2.273 -0.141 0.597
H -1.481 -1.505 -2.039
C 1.546 1.715 1.014
C -1.505 -0.188 -0.280
C 0.827 0.436 -0.664
C -1.001 -0.594 -1.685

Structure: C1N[C@H]2CC[C@H]3CN[C@]32N1

23
C7H13N3
N 1.085 1.000 -1.218
C -0.636 -1.891 -1.364
C 0.336 -0.513 1.941
C -0.473 0.853 1.883
H 1.386 -0.305 2.151
C 0.357 2.229 -0.676
C 0.064 0.160 -0.446
H 1.149 1.217 0.806
C 0.037 -1.022 0.529
H -0.220 1.504 2.717
H -0.525 2.478 -1.267
H 0.995 3.097 -0.532
H -0.051 -1.190 2.700
H -1.546 0.657 1.891
H -1.567 -2.406 -1.138
N 0.326 -2.204 -0.278
H -1.054 -1.099 0.635
C 0.089 1.315 0.538
H 1.271 -2.125 -0.643
N -0.919 -0.392 -1.375
H -0.261 -2.231 -2.328
H 0.964 0.890 -2.221
H -0.808 -0.022 -2.308

Structure: C1N[C@H]2CC[C@@H]3CN[C@]32N1

40
C13H24BrNO
C 0.913 -1.266 -2.017
C 1.042 -0.519 2.806
H 1.278 -1.816 0.597
H -4.159 1.557 -1.774
C -2.216 1.246 -0.844
C -1.034 -0.817 1.087
H 0.496 0.606 -1.055
H 2.006 1.893 0.525
H -1.147 -1.829 1.487
C 2.833 1.231 0.261
C 2.560 -0.137 0.868
H -3.091 -2.096 -1.214
C 1.220 -0.729 0.463
H 4.734 1.256 0.573
H -4.076 -0.681 -1.608
H 0.205 0.885 1.421
H 0.254 -1.117 -2.871
H -1.248 1.753 -0.853
H -1.902 -0.238 1.403
C -3.141 1.937 -1.839
H 2.701 0.913 2.752
H 0.989 -1.591 3.008
H -1.705 -0.317 -2.202
Br 4.047 -1.298 0.266
N -0.915 -0.861 -0.393
H 1.920 -0.967 -2.311
H 0.688 0.009 3.690
H 2.870 1.147 -0.828
H 0.922 -2.328 -1.774
C 2.486 -0.105 2.425
H -3.178 3.010 -1.659
H -3.624 -1.001 0.064
C -3.276 -1.052 -0.969
C 0.278 -0.203 1.532
C 0.447 -0.467 -0.815
H 3.234 -0.750 2.877
H -2.618 1.359 0.166
O 3.996 1.842 0.769
H -2.793 1.783 -2.862
C -2.000 -0.243 -1.150

Structure: CC[C@H](C)N1C[C@H]2CC[C@](Br)(CO)[C@@H]2[C@H]1C